## Bond strengths of CC(C)(C)c1ccc(C(C)(C)C)cc1, calculated (gas phase, 298.15 K, some bonds left out, from a machine-learned potential, ±2 kJ/mol)

bond	radicals formed	bond dissociation enthalpy (kJ/mol)
C-C	tert-butyl radical (C[C](C)C) + CC(C)(C)c1cc[c]cc1	412
C-H	[CH2]C(C)(C)c1ccc(C(C)(C)C)cc1 + hydrogen atom ([H])	429
C-H	CC(C)(C)c1[c]cc(C(C)(C)C)cc1 + hydrogen atom ([H])	464